## Calculated bond strengths (isolated molecules, 298.15 K, ±0.5 kcal/mol)

### NCCCCCCO

{"bond": "C-C", "radicals_formed": "[CH2]N + [CH2]CCCCO", "bond_dissociation_enthalpy_kcal_per_mol": 84.1}
{"bond": "C-N", "radicals_formed": "amino radical, [NH2] + [CH2]CCCCCO", "bond_dissociation_enthalpy_kcal_per_mol": 87.7}
{"bond": "C-C", "radicals_formed": "[CH2]CCCCN + [CH2]O", "bond_dissociation_enthalpy_kcal_per_mol": 88.6}
{"bond": "C-C", "radicals_formed": "[CH2]CCN + [CH2]CCO", "bond_dissociation_enthalpy_kcal_per_mol": 91.1}
{"bond": "C-C", "radicals_formed": "[CH2]CN + [CH2]CCCO", "bond_dissociation_enthalpy_kcal_per_mol": 91.4}
{"bond": "C-C", "radicals_formed": "[CH2]CCCN + [CH2]CO", "bond_dissociation_enthalpy_kcal_per_mol": 91.5}
{"bond": "C-H", "radicals_formed": "N[CH]CCCCCO + hydrogen atom, [H]", "bond_dissociation_enthalpy_kcal_per_mol": 92.9}
{"bond": "C-H", "radicals_formed": "NCCCCC[CH]O + hydrogen atom, [H]", "bond_dissociation_enthalpy_kcal_per_mol": 93.7}
{"bond": "C-H", "radicals_formed": "NCC[CH]CCCO + hydrogen atom, [H]", "bond_dissociation_enthalpy_kcal_per_mol": 96.5}
{"bond": "C-H", "radicals_formed": "NCCC[CH]CCO + hydrogen atom, [H]", "bond_dissociation_enthalpy_kcal_per_mol": 96.7}
{"bond": "C-O", "radicals_formed": "[CH2]CCCCCN + hydroxyl radical, [OH]", "bond_dissociation_enthalpy_kcal_per_mol": 96.7}
{"bond": "C-H", "radicals_formed": "NC[CH]CCCCO + hydrogen atom, [H]", "bond_dissociation_enthalpy_kcal_per_mol": 98.3}
{"bond": "C-H", "radicals_formed": "NCCCC[CH]CO + hydrogen atom, [H]", "bond_dissociation_enthalpy_kcal_per_mol": 98.8}
{"bond": "N-H", "radicals_formed": "[NH]CCCCCCO + hydrogen atom, [H]", "bond_dissociation_enthalpy_kcal_per_mol": 101.6}
{"bond": "O-H", "radicals_formed": "NCCCCCC[O] + hydrogen atom, [H]", "bond_dissociation_enthalpy_kcal_per_mol": 106.9}

### C=CC(N=C=O)c1ccccc1

{"bond": "C-N", "radicals_formed": "C=C[CH]c1ccccc1 + [N]=C=O", "bond_dissociation_enthalpy_kcal_per_mol": 69.5}
{"bond": "C-H", "radicals_formed": "C=C[C](N=C=O)c1ccccc1 + hydrogen atom, [H]", "bond_dissociation_enthalpy_kcal_per_mol": 73.8}
{"bond": "C-C", "radicals_formed": "vinyl radical, [CH]=C + O=C=N[CH]c1ccccc1", "bond_dissociation_enthalpy_kcal_per_mol": 82.8}
{"bond": "C-C", "radicals_formed": "C=C[CH]N=C=O + phenyl radical, [c]1ccccc1", "bond_dissociation_enthalpy_kcal_per_mol": 83.0}
{"bond": "C-H", "radicals_formed": "C=[C]C(N=C=O)c1ccccc1 + hydrogen atom, [H]", "bond_dissociation_enthalpy_kcal_per_mol": 109.8}
{"bond": "C-H", "radicals_formed": "[CH]=CC(N=C=O)c1ccccc1 + hydrogen atom, [H]", "bond_dissociation_enthalpy_kcal_per_mol": 111.8}
{"bond": "C-H", "radicals_formed": "C=CC(N=C=O)c1c[c]ccc1 + hydrogen atom, [H]", "bond_dissociation_enthalpy_kcal_per_mol": 112.9}
{"bond": "C-H", "radicals_formed": "C=CC(N=C=O)c1[c]cccc1 + hydrogen atom, [H]", "bond_dissociation_enthalpy_kcal_per_mol": 112.9}
{"bond": "C-H", "radicals_formed": "C=CC(N=C=O)c1cc[c]cc1 + hydrogen atom, [H]", "bond_dissociation_enthalpy_kcal_per_mol": 113.1}

### CC(=O)CC(=O)OC(C)CF

{"bond": "C-C", "radicals_formed": "acetyl radical, C[C]=O + [CH2]C(=O)OC(C)CF", "bond_dissociation_enthalpy_kcal_per_mol": 78.8}
{"bond": "C-C", "radicals_formed": "methyl radical, [CH3] + CC(CF)OC(=O)C[C]=O", "bond_dissociation_enthalpy_kcal_per_mol": 85.2}
{"bond": "C-C", "radicals_formed": "[CH2]C(C)=O + CC(CF)O[C]=O", "bond_dissociation_enthalpy_kcal_per_mol": 86.6}
{"bond": "C-C", "radicals_formed": "CC(=O)CC(=O)O[CH]CF + methyl radical, [CH3]", "bond_dissociation_enthalpy_kcal_per_mol": 90.4}
{"bond": "C-C", "radicals_formed": "C[CH]OC(=O)CC(C)=O + [CH2]F", "bond_dissociation_enthalpy_kcal_per_mol": 90.6}
{"bond": "C-O", "radicals_formed": "CC(=O)CC([O])=O + C[CH]CF", "bond_dissociation_enthalpy_kcal_per_mol": 91.1}
{"bond": "C-H", "radicals_formed": "CC(=O)[CH]C(=O)OC(C)CF + hydrogen atom, [H]", "bond_dissociation_enthalpy_kcal_per_mol": 92.7}
{"bond": "C-H", "radicals_formed": "[CH2]C(=O)CC(=O)OC(C)CF + hydrogen atom, [H]", "bond_dissociation_enthalpy_kcal_per_mol": 96.9}
{"bond": "C-H", "radicals_formed": "C[C](CF)OC(=O)CC(C)=O + hydrogen atom, [H]", "bond_dissociation_enthalpy_kcal_per_mol": 99.2}
{"bond": "C-H", "radicals_formed": "CC(=O)CC(=O)OC(C)[CH]F + hydrogen atom, [H]", "bond_dissociation_enthalpy_kcal_per_mol": 100.0}
{"bond": "C-O", "radicals_formed": "CC(=O)C[C]=O + CC([O])CF", "bond_dissociation_enthalpy_kcal_per_mol": 101.2}
{"bond": "C-H", "radicals_formed": "[CH2]C(CF)OC(=O)CC(C)=O + hydrogen atom, [H]", "bond_dissociation_enthalpy_kcal_per_mol": 103.5}
{"bond": "C-F", "radicals_formed": "[CH2]C(C)OC(=O)CC(C)=O + fluorine atom, [F]", "bond_dissociation_enthalpy_kcal_per_mol": 112.7}